Calculated geometry and vibrations of COC(=O)c1ncnc(/C=N\OCO)c1C(=O)O, C9H9N3O6 (isolated molecules, Å, at the energy minimum)

Harmonic vibrations (cm^-1): 25, 54, 61, 86, 101, 125, 135, 145, 150, 160, 181, 205, 228, 263, 303, 306, 345, 361, 410, 443, 480, 512, 553, 562, 572, 618, 660, 687, 743, 763, 776, 810, 848, 860, 879, 900, 966, 992, 1040, 1068, 1085, 1106, 1111, 1185, 1193, 1211, 1213, 1247, 1281, 1310, 1328, 1332, 1396, 1423, 1444, 1454, 1471, 1491, 1497, 1506, 1510, 1590, 1606, 1676, 1789, 1799, 3070, 3078, 3155, 3161, 3190, 3201, 3203, 3751, 3771
Zero-point energy: 510 kJ/mol
Entropy at 298.15 K (vibrations below 60 cm^-1 counted as 60): 549.1 J/(mol K)
Rotational constants (GHz): 0.661, 0.341, 0.259

27
COC(=O)c1ncnc(/C=N\OCO)c1C(=O)O
O 2.157 -2.285 0.897
C 0.000 -1.640 0.238
O -1.333 1.425 1.272
C -1.284 -2.643 -1.320
O 0.784 -1.441 2.470
O 0.869 1.166 0.904
H 3.384 -1.483 2.367
O -0.615 1.951 -1.619
N -0.290 -2.748 -0.440
H -3.521 0.633 -1.430
H 4.025 -2.845 1.402
C -2.451 0.758 -1.342
N -2.010 1.918 -1.643
H 2.807 -3.132 2.677
O -0.024 3.722 -0.219
H 0.807 3.275 -2.050
N -1.986 -1.551 -1.608
C -1.658 -0.434 -0.952
H -1.549 -3.543 -1.858
C 3.159 -2.444 1.913
H -0.868 3.941 -2.029
H -1.041 2.294 1.583
C -0.270 0.791 0.781
C -0.154 3.289 -1.537
H 0.702 3.226 0.178
C -0.661 -0.434 0.029
C 1.019 -1.765 1.336